Binding of pairs of molecules, calculated (isolated molecules, best geometry found, against the relaxed molecules far apart, from a machine-learned potential, ±0.1 kcal/mol):

pair: energy gained on contact (kcal/mol)
CC/C=N/N with methane (C): 1.5
hydrogen peroxide (OO) with butane (CCCC): 2.2
O=CCCCCl with benzene (c1ccccc1): 2.7
C=COCCC with water (O): 3.2
[SiH3][C@@H]1C=COC1 with bromomethane (CBr): 4.0
C#CC/C=C/N with dimethyl sulfide (CSC): 4.8
COCC(=O)Br with fluorobenzene (Fc1ccccc1): 5.1
C/C(O)=C/C=O with acetone (CC(C)=O): 5.4
CO/C=C/CBr with tetrahydrofuran (C1CCOC1): 5.7
C/N=N/CC=O with formamide (NC=O): 5.9
C[C@@H]1CS1 with hydrogen chloride (Cl): 6.4
methylammonium (C[NH3+]) with benzonitrile (N#Cc1ccccc1): 26.8